## Heats of reaction (calculated, gas phase, 298.15 K, ±1.8 to 4 kJ/mol)

reaction,reaction enthalpy (kJ/mol)
CC(=O)Nc1nc(N(C)C)c[nH]1 + ClCl → CC(=O)Nc1nc(N(C)C)c(Cl)[nH]1 + Cl,-97
CC(=O)Nc1nc(N(C)C)c[nH]1 + ClCl → CC(=O)Nc1nc(N(C)CCl)c[nH]1 + Cl,-143
CC(=O)Nc1nc(N(C)C)c[nH]1 + C → CC + CN(C)c1c[nH]c(NC=O)n1,39
CC(=O)Nc1nc(N(C)C)c[nH]1 + O → CC(=O)O + CN(C)c1c[nH]c(N)n1,27
COC(=O)c1nc(S)cs1 + C → COC=O + Cc1nc(S)cs1,18
COC(=O)c1nc(S)cs1 + O → CO + O=C(O)c1nc(S)cs1,17
COC(=O)c1nc(S)cs1 + ClCl → COC(=O)c1nc(S)c(Cl)s1 + Cl,-104
COC(=O)c1nc(S)cs1 + ClCl → O=C(OCCl)c1nc(S)cs1 + Cl,-115
[O-][O+]=CC1CC1 + ClCl → [O-][O+]=CC1(Cl)CC1 + Cl,-108
[O-][O+]=CC1CC1 + C → C=[O+][O-] + CC1CC1,57
[O-][O+]=CC1CC1 + [H][H] → CCCC=[O+][O-],-149
[O-][O+]=CC1CC1 + [H][H] → CC(C)C=[O+][O-],-152
O=CC(C=O)NC(=O)c1ccccc1 + ClCl → O=CC(C=O)NC(=O)c1cccc(Cl)c1 + Cl,-120
O=CC(C=O)NC(=O)c1ccccc1 + C#N → N#CC(O)C(C=O)NC(=O)c1ccccc1,-67
O=CC(C=O)NC(=O)c1ccccc1 + O[N+](=O)[O-] → O=CC(C=O)NC(=O)c1ccc([N+](=O)[O-])cc1 + O,-121
O=CC(C=O)NC(=O)c1ccccc1 + CO → COC(O)C(C=O)NC(=O)c1ccccc1,-67
FC(F)(F)Oc1cncs1 + O[N+](=O)[O-] → O=[N+]([O-])c1ncc(OC(F)(F)F)s1 + O,-97
FC(F)(F)Oc1cncs1 + ClCl → FC(F)(F)Oc1cnc(Cl)s1 + Cl,-110
FC(F)(F)Oc1cncs1 + ClCl → FC(F)(F)Oc1scnc1Cl + Cl,-116
FC(F)(F)Oc1cncs1 + O[N+](=O)[O-] → O=[N+]([O-])c1ncsc1OC(F)(F)F + O,-93
CC(=O)CC(C)(C)Cc1ccccc1 + O[N+](=O)[O-] → CC(=O)CC(C)(C)Cc1cccc([N+](=O)[O-])c1 + O,-130
CC(=O)CC(C)(C)Cc1ccccc1 + ClCl → CC(=O)CC(C)(C)Cc1ccc(Cl)cc1 + Cl,-124
CC(=O)CC(C)(C)Cc1ccccc1 + ClCl → CC(=O)CC(C)(C)C(Cl)c1ccccc1 + Cl,-122
CC(=O)CC(C)(C)Cc1ccccc1 + C#N → CC(O)(C#N)CC(C)(C)Cc1ccccc1,-32
CC(C)(O)CS(C)(=O)=O + C → CC(C)(C)O + CS(C)(=O)=O,16
CC(C)(O)CS(C)(=O)=O + ClCl → CC(O)(CCl)CS(C)(=O)=O + Cl,-116
CC(C)(O)CS(C)(=O)=O → CC(C)=CS(C)(=O)=O + O,63
CC(C)(O)CS(C)(=O)=O + ClCl → CC(C)(O)C(Cl)S(C)(=O)=O + Cl,-102
NC(=O)C(O)C(=O)OCF + O → N + O=C(O)C(O)C(=O)OCF,22
NC(=O)C(O)C(=O)OCF → NC(=O)C(=O)C(=O)OCF + [H][H],115
NC(=O)C(O)C(=O)OCF + ClCl → NC(=O)C(O)(Cl)C(=O)OCF + Cl,-116
NC(=O)C(O)C(=O)OCF + C → CC(O)C(N)=O + O=COCF,29